Conformers, computed (gas phase, atoms numbered as in the SMILES, hydrogens last, machine-learned potential, ±0.1 kcal/mol):

CNc1ccccc1CC[C@H]1CCCC[C@H]1C[C@@H](O)C(N)=O:

conformer	shape	relative energy (kcal/mol)
1	C1-N2-C3-C4 -16°; C7-C8-C9-C10 -56°; C8-C9-C10-C11 -52°; C9-C10-C11-C12 -170°; C15-C16-C17-C18 -71°; C10 on C11 equatorial; C17 on C16 axial; hydrogen bond N2-H···O22 2.17 Å	0.00
2	C1-N2-C3-C4 -17°; C7-C8-C9-C10 -102°; C8-C9-C10-C11 -177°; C9-C10-C11-C12 65°; C15-C16-C17-C18 -86°; C10 on C11 axial; C17 on C16 equatorial; hydrogen bond O19-H···O22 1.95 Å	2.24
3	C1-N2-C3-C4 17°; C7-C8-C9-C10 101°; C8-C9-C10-C11 170°; C9-C10-C11-C12 66°; C15-C16-C17-C18 -55°; C10 on C11 equatorial; C17 on C16 axial; hydrogen bond O19-H···O22 2.02 Å	2.94
4	C1-N2-C3-C4 15°; C7-C8-C9-C10 2°; C8-C9-C10-C11 177°; C9-C10-C11-C12 71°; C15-C16-C17-C18 -56°; C10 on C11 equatorial; C17 on C16 axial; hydrogen bond O19-H···O22 2.03 Å	3.40
5	C1-N2-C3-C4 -15°; C7-C8-C9-C10 102°; C8-C9-C10-C11 -65°; C9-C10-C11-C12 129°; C15-C16-C17-C18 -65°; C10 on C11 axial; C17 on C16 equatorial	4.79

CNc1ccccc1CC[C@H]1CCCC[C@@H]1C[C@@H](O)C(N)=O:

conformer	shape	relative energy (kcal/mol)
1	C1-N2-C3-C4 6°; C7-C8-C9-C10 -102°; C8-C9-C10-C11 -173°; C9-C10-C11-C12 -71°; C15-C16-C17-C18 87°; C10 on C11 equatorial; C17 on C16 equatorial	0.00
2	C1-N2-C3-C4 18°; C7-C8-C9-C10 102°; C8-C9-C10-C11 173°; C9-C10-C11-C12 -73°; C15-C16-C17-C18 59°; C10 on C11 equatorial; C17 on C16 equatorial; hydrogen bond O19-H···O22 1.95 Å	1.71
3	C1-N2-C3-C4 16°; C7-C8-C9-C10 104°; C8-C9-C10-C11 169°; C9-C10-C11-C12 59°; C15-C16-C17-C18 54°; C10 on C11 equatorial; C17 on C16 equatorial	3.13
4	C1-N2-C3-C4 -15°; C7-C8-C9-C10 0°; C8-C9-C10-C11 173°; C9-C10-C11-C12 55°; C15-C16-C17-C18 51°; C10 on C11 equatorial; C17 on C16 equatorial	4.10
5	C1-N2-C3-C4 -14°; C7-C8-C9-C10 2°; C8-C9-C10-C11 -175°; C9-C10-C11-C12 145°; C15-C16-C17-C18 -47°; C10 on C11 equatorial; C17 on C16 equatorial; hydrogen bond N2-H···O22 2.14 Å; hydrogen bond O19-H···O22 2.09 Å	4.49